# Computed conformers of CCC[C@](N)(O)CC#N (gas phase, atoms numbered as in the SMILES, hydrogens last, from a machine-learned potential, ±0.4 kJ/mol)

conformer: shape, energy above the lowest (kJ/mol)
- 1: C1-C2-C3-C4 176°; C2-C3-C4-N5 59°; C3-C4-N5-H17 -65°; C3-C4-O6-H19 178°; C3-C4-C7-C8 176°, 0.00
- 2: C1-C2-C3-C4 -174°; C2-C3-C4-N5 180°; C3-C4-N5-H17 -61°; C3-C4-O6-H19 176°; C3-C4-C7-C8 180°, 0.80
- 3: C1-C2-C3-C4 -173°; C2-C3-C4-N5 179°; C3-C4-N5-H17 171°; C3-C4-O6-H19 75°; C3-C4-C7-C8 -58°, 1.54
- 4: C1-C2-C3-C4 -174°; C2-C3-C4-N5 179°; C3-C4-N5-H17 74°; C3-C4-O6-H19 158°; C3-C4-C7-C8 -59°, 2.53
- 5: C1-C2-C3-C4 -172°; C2-C3-C4-N5 177°; C3-C4-N5-H17 168°; C3-C4-O6-H19 83°; C3-C4-C7-C8 -170°, 5.43